Enthalpies of homolysis, computed (gas phase, 298.15 K, from a machine-learned potential, ±0.6 kcal/mol)

C#CCN=CCCO:

| bond | radicals formed | enthalpy of homolysis (kcal/mol) |
| --- | --- | --- |
| C-N | C#C[CH2] + [N]=CCCO | 63.1 |
| C-C | C#CCN=C[CH2] + [CH2]O | 79.0 |
| C-H | C#C[CH]N=CCCO + [H] | 80.2 |
| C-H | C#CCN=C[CH]CO + [H] | 89.9 |
| C-C | [CH]=NCC#C + [CH2]CO | 94.2 |
| C-H | C#CCN=CC[CH]O + [H] | 94.9 |
| C-O | C#CCN=CC[CH2] + [OH] | 97.3 |
| C-H | C#CCN=[C]CCO + [H] | 97.7 |
| O-H | C#CCN=CCC[O] + [H] | 107.9 |
| C-C | [C]#C + [CH2]N=CCCO | 111.3 |
| C-H | [C]#CCN=CCCO + [H] | 133.6 |

C=CCCOS(=O)(=O)c1ccccc1:

| bond | radicals formed | enthalpy of homolysis (kcal/mol) |
| --- | --- | --- |
| C-C | [CH2]C=C + [CH2]OS(=O)(=O)c1ccccc1 | 76.8 |
| O-S | C=CCC[O] + O=[S](=O)c1ccccc1 | 80.9 |
| C-S | C=CCCO[S](=O)=O + [c]1ccccc1 | 88.0 |
| C-H | C=C[CH]COS(=O)(=O)c1ccccc1 + [H] | 88.3 |
| C-O | [CH2]CC=C + [O]S(=O)(=O)c1ccccc1 | 89.7 |
| C-H | C=CC[CH]OS(=O)(=O)c1ccccc1 + [H] | 98.7 |
| C-C | [CH]=C + [CH2]COS(=O)(=O)c1ccccc1 | 101.7 |
| C-H | C=[C]CCOS(=O)(=O)c1ccccc1 + [H] | 108.5 |
| C-H | [CH]=CCCOS(=O)(=O)c1ccccc1 + [H] | 111.8 |
| C-H | C=CCCOS(=O)(=O)c1cc[c]cc1 + [H] | 113.1 |
| C-H | C=CCCOS(=O)(=O)c1c[c]ccc1 + [H] | 113.4 |
| C-H | C=CCCOS(=O)(=O)c1[c]cccc1 + [H] | 114.6 |

CC(=O)Oc1ccc2ccc(C(C)C)cc2n1:

| bond | radicals formed | enthalpy of homolysis (kcal/mol) |
| --- | --- | --- |
| C-C | C[CH]c1ccc2ccc(OC(C)=O)nc2c1 + [CH3] | 75.7 |
| C-O | C[C]=O + CC(C)c1ccc2ccc([O])nc2c1 | 79.9 |
| C-H | C[C](C)c1ccc2ccc(OC(C)=O)nc2c1 + [H] | 86.2 |
| C-C | [CH3] + CC(C)c1ccc2ccc(O[C]=O)nc2c1 | 91.8 |
| C-O | CC([O])=O + CC(C)c1ccc2cc[c]nc2c1 | 97.8 |
| C-H | [CH2]C(=O)Oc1ccc2ccc(C(C)C)cc2n1 + [H] | 98.5 |
| C-C | CC(=O)Oc1ccc2cc[c]cc2n1 + C[CH]C | 101.4 |
| C-H | [CH2]C(C)c1ccc2ccc(OC(C)=O)nc2c1 + [H] | 101.6 |
| C-H | CC(=O)Oc1ccc2c[c]c(C(C)C)cc2n1 + [H] | 112.3 |
| C-H | CC(=O)Oc1ccc2[c]cc(C(C)C)cc2n1 + [H] | 112.7 |
| C-H | CC(=O)Oc1c[c]c2ccc(C(C)C)cc2n1 + [H] | 113.0 |
| C-H | CC(=O)Oc1[c]cc2ccc(C(C)C)cc2n1 + [H] | 114.2 |
| C-H | CC(=O)Oc1ccc2ccc(C(C)C)[c]c2n1 + [H] | 114.8 |

CSC1CCCC(OC(C)=O)N1:

| bond | radicals formed | enthalpy of homolysis (kcal/mol) |
| --- | --- | --- |
| C-S | C[S] + CC(=O)OC1CCC[CH]N1 | 64.6 |
| C-S | [CH3] + CC(=O)OC1CCCC([S])N1 | 70.8 |
| C-O | CSC1CCC[CH]N1 + CC([O])=O | 86.3 |
| C-H | CS[C]1CCCC(OC(C)=O)N1 + [H] | 88.4 |
| C-H | CSC1CCC[C](OC(C)=O)N1 + [H] | 93.9 |
| C-H | [CH2]SC1CCCC(OC(C)=O)N1 + [H] | 94.2 |
| C-C | CSC1CCCC(O[C]=O)N1 + [CH3] | 94.8 |
| N-H | CSC1CCCC(OC(C)=O)[N]1 + [H] | 97.1 |
| C-O | CSC1CCCC([O])N1 + C[C]=O | 98.2 |
| C-H | [CH2]C(=O)OC1CCCC(SC)N1 + [H] | 98.5 |
| C-H | CSC1C[CH]CC(OC(C)=O)N1 + [H] | 99.3 |
| C-H | CSC1[CH]CCC(OC(C)=O)N1 + [H] | 100.5 |
| C-H | CSC1CC[CH]C(OC(C)=O)N1 + [H] | 101.4 |